## Bonds broken and formed (computed, isolated molecules, 298.15 K, bond dissociation enthalpies in kcal/mol, from a machine-learned potential, ±0.6 kcal/mol)

CC(=O)Oc1cnc(C(C)=O)nc1 + [H][H] -> CC(=O)Oc1cncnc1 + CC=O; broken C-C in CC(=O)Oc1cnc(C(C)=O)nc1 91.9, H-H in [H][H] 104.1; formed C-H in CC(=O)Oc1cncnc1 109.8, C-H in CC=O 89.1; ΔH 196.0 - 198.9 = -2.9 kcal/mol